Isomers, computed (gas phase, 298.15 K)

C8H10O2S (±0.9 kJ/mol):

isomer: ΔH relative to the lowest isomer listed (kJ/mol)
CC(=O)O/C=C/C=C\C=C/S: 5.8
CC(=O)O/C=C/C=C\C=C\S: 5.3
CC(=O)O/C=C/C=C/C=C\S: 2.4
CC(=O)O/C=C/C=C/C=C/S: 0.0

C6H12BrNO (±1.7 kJ/mol):

CN(C)[C@H](Br)C[C@@H]1CO1: 202.1
CN(C)[C@H](CBr)CC=O: 146.9
CN(C)C[C@H](Br)CC=O: 137.6
CCC[C@H](Br)NC(C)=O: 0.0

C5H6ClN (±0.7 kJ/mol):

C#CC[C@H]1C[N@@]1Cl: 8.5
C#CC[C@H]1C[N@]1Cl: 0.0

C15H24N2OS2 (±1.3 kJ/mol):

O=C(NC1CC1)N[C@]12CCCC[C@H]1[C@H]1SCS[C@@H]1CC2: 33.8
O=C(NC1CC1)N[C@]12CCCC[C@H]1[C@@H]1SCS[C@@H]1CC2: 28.3
O=C(NC1CC1)N[C@]12CCCC[C@H]1[C@@H]1SCS[C@H]1CC2: 19.9
O=C(NC1CC1)N[C@]12CCCC[C@@H]1[C@H]1SCS[C@H]1CC2: 0.0